Calculated geometry (gas phase, Å, at the energy minimum)

**C=C[C@H]1CCCC[C@]1(C)CCC[C@@]12CCCC[C@H]1CCNC2, C21H37N**

Rotational constants (GHz): 0.485, 0.135, 0.129

59
C=C[C@H]1CCCC[C@]1(C)CCC[C@@]12CCCC[C@H]1CCNC2 C21H37N
C 4.278 1.281 -3.192
C 3.080 0.766 -2.913
C 2.810 -0.600 -2.348
C 4.039 -1.507 -2.359
C 3.688 -2.920 -1.910
C 3.045 -2.905 -0.531
C 1.830 -1.984 -0.503
C 2.128 -0.543 -0.947
C 3.032 0.153 0.072
C 0.808 0.241 -1.067
C -0.131 0.147 0.133
C -1.283 1.138 -0.016
C -2.289 1.360 1.137
C -3.434 2.224 0.574
C -4.301 1.489 -0.450
C -4.808 0.147 0.076
C -3.682 -0.702 0.665
C -2.945 0.097 1.733
C -2.012 -0.722 2.621
C -1.384 0.172 3.680
N -0.699 1.286 3.033
C -1.637 2.124 2.294
H 4.369 2.277 -3.603
H 5.195 0.733 -3.024
H 2.207 1.377 -3.115
H 2.066 -1.069 -3.008
H 4.814 -1.099 -1.705
H 4.458 -1.524 -3.366
H 4.580 -3.549 -1.911
H 2.989 -3.359 -2.629
H 2.745 -3.913 -0.240
H 3.779 -2.574 0.208
H 1.406 -1.969 0.503
H 1.059 -2.396 -1.165
H 2.557 0.172 1.053
H 3.229 1.182 -0.230
H 3.992 -0.348 0.182
H 0.274 -0.103 -1.961
H 1.044 1.296 -1.235
H -0.529 -0.866 0.194
H 0.400 0.341 1.062
H -0.855 2.124 -0.230
H -1.833 0.861 -0.918
H -4.069 2.539 1.409
H -3.023 3.134 0.129
H -5.147 2.121 -0.724
H -3.736 1.325 -1.370
H -5.325 -0.393 -0.719
H -5.545 0.328 0.865
H -2.987 -1.014 -0.121
H -4.093 -1.614 1.103
H -3.721 0.483 2.413
H -2.591 -1.510 3.109
H -1.228 -1.207 2.042
H -0.662 -0.385 4.276
H -2.180 0.523 4.358
H -0.224 1.845 3.729
H -2.445 2.494 2.949
H -1.101 2.994 1.907

**C=C[C@H]1CCCC[C@]1(C)CCC[C@@]12CCCC[C@@H]1CCNC2, C21H37N**

Rotational constants (GHz): 0.554, 0.131, 0.121

59
C=C[C@H]1CCCC[C@]1(C)CCC[C@@]12CCCC[C@@H]1CCNC2 C21H37N
C 0.645 -0.844 3.430
C 0.352 -2.013 2.860
C 1.020 -2.556 1.630
C 1.813 -3.825 2.013
C 0.924 -5.061 2.008
C 0.421 -5.349 0.584
C 0.471 -4.098 -0.298
C 0.045 -2.812 0.424
C -1.416 -2.954 0.856
C 0.170 -1.664 -0.590
C -0.278 -0.287 -0.116
C 0.031 0.784 -1.155
C -0.258 2.236 -0.740
C 0.781 2.712 0.301
C 1.984 3.376 -0.355
C 1.561 4.677 -1.051
C 0.137 4.571 -1.621
C -0.174 3.127 -2.010
C -1.418 2.988 -2.897
C -2.720 3.066 -2.120
N -2.695 2.051 -1.072
C -1.649 2.375 -0.114
H 0.163 -0.525 4.343
H 1.376 -0.174 2.995
H -0.385 -2.650 3.339
H 1.747 -1.804 1.306
H 2.267 -3.675 2.993
H 2.633 -3.971 1.306
H 1.464 -5.921 2.402
H 0.080 -4.895 2.682
H 1.035 -6.124 0.123
H -0.595 -5.743 0.618
H 1.487 -3.956 -0.676
H -0.164 -4.237 -1.176
H -1.565 -3.802 1.525
H -2.041 -3.113 -0.025
H -1.777 -2.064 1.368
H 1.218 -1.610 -0.906
H -0.406 -1.929 -1.484
H 0.203 -0.048 0.834
H -1.353 -0.302 0.070
H -0.532 0.550 -2.060
H 1.092 0.725 -1.425
H 1.093 1.869 0.919
H 0.316 3.434 0.981
H 2.423 2.687 -1.081
H 2.760 3.579 0.383
H 2.263 4.906 -1.854
H 1.613 5.506 -0.344
H 0.028 5.225 -2.488
H -0.589 4.918 -0.882
H 0.676 2.769 -2.602
H -1.395 2.025 -3.410
H -1.396 3.763 -3.667
H -3.563 2.872 -2.783
H -2.849 4.077 -1.702
H -3.589 2.019 -0.602
H -1.757 3.405 0.261
H -1.728 1.714 0.750

**C=C[C@H]1CCCC[C@H]1CC[C@]1(OCCCC)CCN[C@H]1OC, C19H35NO2**

Rotational constants (GHz): 0.343, 0.184, 0.135

57
C=C[C@H]1CCCC[C@H]1CC[C@]1(OCCCC)CCN[C@H]1OC C19H35NO2
C -0.415 -4.242 -3.338
C 0.402 -3.405 -2.698
C 0.606 -3.397 -1.214
C 2.088 -3.498 -0.843
C 2.256 -3.627 0.667
C 1.584 -2.470 1.398
C 0.119 -2.320 0.992
C -0.053 -2.180 -0.527
C 0.474 -0.830 -1.048
C -0.579 0.252 -1.300
C -1.257 0.856 -0.054
O -0.350 1.004 1.015
C 0.673 1.964 0.816
C 1.581 1.913 2.026
C 2.783 2.844 1.911
C 2.411 4.321 1.874
C -2.454 0.040 0.436
C -3.549 0.365 -0.578
N -3.229 1.723 -1.062
C -1.984 2.157 -0.468
O -2.203 2.915 0.697
C -2.843 4.143 0.422
H -0.988 -4.985 -2.798
H -0.529 -4.210 -4.412
H 0.967 -2.684 -3.281
H 0.105 -4.286 -0.813
H 2.533 -4.354 -1.352
H 2.615 -2.607 -1.201
H 1.803 -4.569 0.992
H 3.315 -3.678 0.928
H 1.650 -2.613 2.477
H 2.124 -1.545 1.178
H -0.430 -3.207 1.325
H -0.310 -1.456 1.498
H -1.118 -2.242 -0.768
H 1.223 -0.440 -0.359
H 0.992 -0.979 -1.997
H -1.352 -0.148 -1.962
H -0.097 1.061 -1.856
H 0.227 2.954 0.700
H 1.251 1.738 -0.089
H 0.993 2.166 2.911
H 1.918 0.882 2.152
H 3.357 2.587 1.016
H 3.445 2.663 2.760
H 3.300 4.950 1.884
H 1.840 4.572 0.981
H 1.803 4.586 2.740
H -2.715 0.413 1.425
H -2.257 -1.025 0.505
H -4.540 0.339 -0.128
H -3.541 -0.349 -1.404
H -3.210 1.782 -2.067
H -1.420 2.757 -1.193
H -2.227 4.763 -0.238
H -2.971 4.652 1.373
H -3.815 3.983 -0.046

**C=C[C@H]1CCCC[C@H]1CC[C@@]1(OCCCC)CCN[C@H]1OC, C19H35NO2**

Rotational constants (GHz): 0.353, 0.177, 0.132

57
C=C[C@H]1CCCC[C@H]1CC[C@@]1(OCCCC)CCN[C@H]1OC C19H35NO2
C 3.810 -0.915 2.529
C 2.730 -0.163 2.320
C 1.563 -0.069 3.254
C 1.331 1.389 3.670
C 0.159 1.531 4.635
C -1.106 0.910 4.055
C -0.860 -0.549 3.688
C 0.278 -0.703 2.675
C -0.110 -0.149 1.292
C 0.383 -1.034 0.151
C 0.180 -0.454 -1.238
O -1.218 -0.280 -1.513
C -1.800 0.998 -1.338
C -3.289 0.853 -1.580
C -3.636 0.277 -2.950
C -3.109 1.110 -4.111
C 1.021 0.780 -1.564
C 1.071 0.806 -3.101
N 0.735 -0.561 -3.552
C 0.632 -1.392 -2.369
O 1.883 -1.924 -2.011
C 2.377 -2.836 -2.971
H 4.625 -0.940 1.820
H 3.902 -1.528 3.416
H 2.679 0.443 1.420
H 1.814 -0.636 4.158
H 2.246 1.778 4.119
H 1.142 1.995 2.778
H 0.406 1.028 5.575
H -0.003 2.584 4.872
H -1.928 0.986 4.768
H -1.409 1.468 3.164
H -1.767 -1.002 3.284
H -0.605 -1.102 4.598
H 0.475 -1.773 2.554
H -1.198 -0.074 1.233
H 0.273 0.867 1.168
H 1.442 -1.256 0.274
H -0.144 -1.992 0.197
H -1.374 1.718 -2.043
H -1.624 1.381 -0.329
H -3.743 1.842 -1.468
H -3.708 0.215 -0.800
H -3.240 -0.736 -3.016
H -4.722 0.197 -3.027
H -3.454 2.143 -4.042
H -3.446 0.708 -5.065
H -2.019 1.127 -4.128
H 0.634 1.702 -1.137
H 2.017 0.611 -1.156
H 2.061 1.090 -3.454
H 0.358 1.519 -3.516
H -0.156 -0.562 -4.026
H -0.094 -2.194 -2.537
H 2.493 -2.356 -3.943
H 3.340 -3.183 -2.610
H 1.701 -3.691 -3.074

**C=C[C@H]1CCCC[C@@H]1CC[C@]1(OCCCC)CCN[C@H]1OC, C19H35NO2**

Rotational constants (GHz): 0.440, 0.147, 0.126

57
C=C[C@H]1CCCC[C@@H]1CC[C@]1(OCCCC)CCN[C@H]1OC C19H35NO2
C -1.227 3.714 -1.306
C -0.287 3.046 -1.972
C -0.551 1.974 -2.983
C 0.012 2.392 -4.346
C -0.265 1.348 -5.419
C 0.284 -0.010 -5.006
C -0.271 -0.430 -3.651
C 0.008 0.602 -2.557
C -0.560 0.138 -1.210
C 0.325 0.483 -0.017
C -0.278 0.092 1.321
O -0.553 -1.305 1.435
C 0.464 -2.223 1.045
C 0.001 -3.605 1.460
C -0.236 -3.752 2.960
C 1.011 -3.502 3.798
C -1.615 0.771 1.631
C -1.634 0.918 3.177
N -0.341 0.424 3.683
C 0.541 0.581 2.532
O 1.752 -0.089 2.683
C 2.573 0.491 3.683
H -0.976 4.493 -0.600
H -2.278 3.498 -1.456
H 0.759 3.292 -1.801
H -1.638 1.862 -3.080
H 1.093 2.538 -4.250
H -0.412 3.357 -4.629
H 0.168 1.663 -6.370
H -1.346 1.269 -5.572
H 0.050 -0.763 -5.760
H 1.375 0.048 -4.943
H -1.354 -0.573 -3.728
H 0.151 -1.391 -3.350
H 1.098 0.702 -2.464
H -0.712 -0.944 -1.233
H -1.552 0.578 -1.069
H 1.303 0.008 -0.131
H 0.504 1.559 0.009
H 1.412 -1.967 1.514
H 0.601 -2.195 -0.041
H -0.919 -3.839 0.921
H 0.758 -4.324 1.133
H -0.609 -4.759 3.156
H -1.028 -3.064 3.259
H 1.371 -2.479 3.682
H 0.811 -3.668 4.856
H 1.819 -4.173 3.503
H -2.432 0.160 1.255
H -1.661 1.746 1.143
H -1.747 1.964 3.459
H -2.445 0.361 3.640
H -0.425 -0.581 3.814
H 0.722 1.660 2.398
H 2.800 1.532 3.435
H 3.495 -0.083 3.704
H 2.089 0.456 4.658